Deprotonation enthalpies, computed (gas phase, 298.15 K, ±0.5 kcal/mol)

**CC(C)(CS(C)(=O)=O)C(=O)O**

ion formed: atom | deprotonation enthalpy (kcal/mol)
CC(C)(CS(C)(=O)=O)C(=O)[O-]: O | 329.4
[CH2-]S(=O)(=O)CC(C)(C)C(=O)O: C | 352.1
CC(C)([CH-]S(C)(=O)=O)C(=O)O: C | 353.5

**CC(C)(CS(C)(=O)=O)C(N)=O**

CC(C)(CS(C)(=O)=O)C([NH-])=O: N | 345.7
CC(C)([CH-]S(C)(=O)=O)C(N)=O: C | 356.5
[CH2-]S(=O)(=O)CC(C)(C)C(N)=O: C | 357.3

**CC(C)(CS(C)(=O)=O)C1CC1**

CC(C)([CH-]S(C)(=O)=O)C1CC1: C | 364.0
[CH2-]S(=O)(=O)CC(C)(C)C1CC1: C | 366.3

**CC(C)(CS(C)(=O)=O)[N+](=O)[O-]**

CC(C)([CH-]S(C)(=O)=O)[N+](=O)[O-]: C | 349.6
[CH2-]S(=O)(=O)CC(C)(C)[N+](=O)[O-]: C | 357.2